**Bonds broken and formed, computed (gas phase, 298.15 K, bond dissociation enthalpies in kcal/mol, ±0.4 kcal/mol)**

NCCOO + hydrogen sulfide, S -> OOCCS + ammonia, N; broken C-N in NCCOO 88.2, S-H in hydrogen sulfide, S 90.9; formed C-S in OOCCS 75.9, N-H in ammonia, N 107.2; ΔH 179.1 - 183.1 = -4.0 kcal/mol